Conformers of C[S@@](=O)[C@@H](Cl)CC1CC1, computed (gas phase, atoms numbered as in the SMILES, hydrogens last, machine-learned potential, ±0.1 kcal/mol)

| conformer | shape | relative energy (kcal/mol) |
| --- | --- | --- |
| 1 | C1-S2-C4-Cl5 71°; S2-C4-C6-C7 -61°; C4-C6-C7-C8 87° | 0.00 |
| 2 | C1-S2-C4-Cl5 69°; S2-C4-C6-C7 172°; C4-C6-C7-C8 -150° | 0.16 |
| 3 | C1-S2-C4-Cl5 69°; S2-C4-C6-C7 173°; C4-C6-C7-C8 91° | 1.12 |
| 4 | C1-S2-C4-Cl5 70°; S2-C4-C6-C7 -62°; C4-C6-C7-C8 -160° | 1.35 |
| 5 | C1-S2-C4-Cl5 71°; S2-C4-C6-C7 81°; C4-C6-C7-C8 82° | 1.51 |